Geometry, computed (gas phase, Å, at the energy minimum)

21
C7H10ClNO2
H -1.948 4.548 0.172
H 1.280 0.926 -0.273
C -0.082 -0.629 0.238
C 0.204 0.738 -0.330
C 0.439 -3.003 0.002
C -0.465 3.040 0.036
H 0.281 -4.925 -0.888
H -0.653 4.694 1.352
Cl 2.122 -3.949 -1.952
N -0.543 1.731 0.380
C -1.310 3.986 0.850
H -0.042 0.737 -1.396
O -0.841 -0.780 1.176
O 0.250 3.420 -0.877
C 1.056 -4.236 -0.559
C 0.618 -1.753 -0.426
H -1.137 1.407 1.124
H 1.652 -4.738 0.200
H -1.924 3.478 1.589
H -0.224 -3.162 0.846
H 1.267 -1.531 -1.263

Structure: CC(=O)NCC(=O)/C=C/CCl

51
C16H27N3O5
C 0.206 -0.503 -1.117
O -2.709 1.301 -2.171
H 1.388 3.607 -3.456
C -0.042 -1.253 3.618
O 1.244 -4.216 0.505
H 0.552 -0.943 4.485
O -0.052 2.763 0.995
H 1.305 -6.228 0.445
C 0.481 -0.588 0.396
H -2.503 2.488 1.256
C 0.707 4.082 -1.447
N -2.220 2.793 0.341
H 0.431 5.086 -1.764
C 0.488 -3.125 0.338
H -2.823 2.591 -0.442
H 1.166 -0.404 -1.621
H -1.365 -1.298 1.305
C 1.705 -1.988 2.150
H -1.334 0.411 0.897
H 1.850 1.249 -2.884
C 1.266 -1.868 0.686
C -0.100 1.842 -2.077
H 2.698 3.685 -2.280
H 1.178 4.150 -0.467
H 1.147 0.249 0.631
H 2.173 -1.883 0.071
C 0.567 -5.456 0.267
H -2.016 -1.510 -0.882
H 1.850 1.663 -1.157
N -0.649 0.595 -1.535
H -1.387 3.566 -1.842
C -0.886 2.882 0.109
H -0.271 -5.558 0.951
H 0.203 -5.498 -0.756
H -0.972 -1.683 3.985
O -0.658 -3.177 -0.044
C -0.741 -0.404 1.303
C -0.518 3.153 -1.336
C -1.988 0.402 -1.736
O 0.605 -2.337 2.963
H -0.223 -1.431 -1.485
H -0.481 1.940 -3.096
H 0.513 0.638 2.700
H -1.139 0.513 3.220
N -2.497 -0.836 -1.453
C 1.661 3.387 -2.422
C 1.423 1.911 -2.131
H -3.498 -0.874 -1.470
C -0.336 -0.046 2.733
H 2.436 -2.789 2.245
H 2.169 -1.054 2.477

Structure: COC(=O)[C@@H]1COCCC[C@@H]1CN(C(N)=O)[C@@H]1CCC[C@@H]1C(N)=O

51
C16H27N3O5
C -0.436 3.879 0.148
C -1.071 -0.086 1.103
H -2.264 1.555 0.294
O -2.566 -2.080 -0.014
H -0.720 -0.004 -2.679
H 0.278 0.873 -3.833
H -3.154 0.053 0.548
C -2.690 1.055 2.400
H -1.415 3.522 0.456
H 0.083 4.333 0.984
N -0.636 -0.854 -0.059
H -0.602 -2.502 4.307
C 0.934 1.054 -1.785
H -0.556 4.588 -0.667
O -1.104 2.350 -1.878
C 3.014 -0.166 -1.024
H -2.001 1.826 2.755
O 0.392 2.786 -0.265
H 3.559 0.749 -1.271
N -1.012 -2.596 -1.581
C -0.062 2.099 -1.325
C -2.429 -0.259 3.142
H -0.276 0.639 1.288
H -3.293 -0.914 3.034
C -1.475 -1.852 -0.519
O 0.881 0.031 3.163
H -2.244 -0.117 4.207
C 3.166 -1.164 -2.174
C 0.811 -1.011 -0.186
C 0.031 -0.839 3.261
H 2.597 0.159 -3.805
C 1.578 0.232 -0.650
C -2.377 0.697 0.952
C 0.304 0.257 -2.930
C 2.368 -0.843 -3.427
O 0.969 -0.966 -3.200
H 4.222 -1.224 -2.448
H -1.738 -3.159 -1.987
H -0.348 -2.196 -2.228
H 1.750 1.661 -2.193
N 0.137 -1.838 4.178
H 2.617 -1.556 -4.212
H 0.874 -1.786 4.857
H -1.443 -1.939 2.171
H 2.878 -2.166 -1.851
H 1.664 0.909 0.200
H -3.706 1.420 2.544
C -1.221 -0.900 2.407
H 1.002 -1.836 -0.859
H 3.502 -0.581 -0.139
H 1.228 -1.295 0.787

Structure: COC(=O)[C@@H]1COCCC[C@@H]1CN(C(N)=O)[C@H]1CCC[C@@H]1C(N)=O

51
C16H27N3O5
C -1.601 -2.852 3.961
H 1.744 2.891 -3.560
H -1.003 -0.272 1.128
H 2.210 4.607 -1.480
N 1.393 -0.525 2.483
C -1.765 -0.009 -0.828
N 0.091 3.130 1.782
H 3.181 2.675 -2.566
H -1.589 -4.079 -0.720
H -2.557 0.031 -2.815
C 1.889 1.510 -0.511
H -2.479 -2.165 0.337
C 2.090 2.693 -2.548
C -0.994 -2.713 1.712
H -2.788 -0.065 -0.443
H 2.219 3.376 0.535
C 0.114 3.081 0.428
H 2.975 1.456 -0.394
H 0.772 -0.733 -1.241
H 0.485 1.329 -2.135
H -0.829 -0.222 -2.773
C -1.391 -2.221 0.344
C -0.872 -0.768 0.162
H 0.916 2.843 2.286
O 2.436 1.441 2.084
C 0.632 -0.706 -0.167
H -0.807 3.059 2.226
H -2.839 -2.361 -1.973
N 1.306 0.481 0.363
H -2.488 -2.657 4.552
C -1.938 -1.987 -2.471
O -0.787 -2.680 -2.006
H 2.023 0.500 -2.457
O -0.903 3.126 -0.248
H -2.029 -2.216 -3.532
O -1.960 -2.521 2.612
C 1.577 3.724 -1.536
C 1.566 1.374 -1.994
H -0.776 -2.226 4.289
H -1.312 -3.897 4.028
H 1.134 -1.599 0.212
O 0.089 -3.180 1.994
H 1.196 -1.445 2.124
H -1.497 1.048 -0.806
C -1.763 -0.493 -2.278
H 1.917 -0.509 3.341
C -0.907 -3.220 -0.712
H 0.083 -3.583 -0.447
H 0.573 4.039 -1.813
C 1.766 0.504 1.651
C 1.502 2.988 -0.182

Structure: COC(=O)[C@@H]1COCCC[C@@H]1CN(C(N)=O)[C@H]1CCC[C@H]1C(N)=O

44
C18H20N4O2
C 0.881 -0.522 -2.390
N 1.363 0.494 -1.429
C -0.918 0.969 -1.594
C 0.270 -2.325 3.473
C -1.982 -1.492 3.686
C 2.681 -2.514 2.058
H 1.335 -0.387 -3.371
H -0.523 4.021 -2.462
N 0.708 2.317 -2.850
H 2.327 0.753 -1.604
C -0.949 -2.235 4.188
C 0.477 1.647 -1.581
H -1.045 -2.759 5.129
C -0.689 -0.877 1.740
C -0.367 3.249 -3.224
H 1.220 -3.605 4.918
H 1.817 -1.254 0.605
H 3.612 -2.587 1.515
H -2.261 2.646 -1.447
O -2.549 0.746 0.157
H -2.914 -1.421 4.229
H 1.130 -1.516 -2.020
H -2.684 -0.229 2.075
H -1.523 1.900 -4.170
C 2.531 -3.190 3.286
C -0.635 -0.282 -2.464
C 1.653 -1.761 1.547
N -1.615 2.562 -3.409
N -0.511 -0.233 0.506
H 0.431 2.195 0.606
H 1.570 2.846 -2.761
H 3.346 -3.780 3.680
C 0.736 2.568 -0.384
H -0.070 3.737 -4.150
C -1.411 0.505 -0.206
H -2.907 1.304 -2.354
O 1.288 3.634 -0.507
C 1.350 -3.093 3.974
C 0.417 -1.644 2.235
H -1.207 -1.136 -2.107
C -1.862 -0.807 2.459
H 0.415 -0.244 0.095
H -0.934 -0.087 -3.493
C -2.003 1.885 -2.184

Structure: O=C[C@@]12NCC[C@]1(C(=O)Nc1cccc3ccccc13)CNCN2